## Bonds broken and formed, computed (gas phase, 298.15 K, bond dissociation enthalpies in kcal/mol, ±0.4 kcal/mol)

CCF + Cl -> CC(F)Cl + [H][H]; broken C-H in CCF 99.2, Cl-H in Cl 103.0; formed C-Cl in CC(F)Cl 85.5, H-H in [H][H] 104.1; ΔH 202.2 - 189.6 = 12.6 kcal/mol